Isomers of C3H5BrN2O2 (computed, gas phase, 298.15 K, machine-learned potential, ±0.008 eV):

isomer	ΔH relative to the lowest isomer listed (eV)
NCC(=O)O/N=C/Br	0.111
NCC(=O)O/N=C\Br	0.000